# Enthalpies of isomers, computed (isolated molecules, 298.15 K)

## C11H19N3O2S (±0.3 kcal/mol)

| isomer | ΔH relative to the lowest isomer listed (kcal/mol) |
| --- | --- |
| CC(=O)N[C@]12CCCN[C@]1(S)CN(C=O)CC2 | 0.0 |
| CC(=O)N[C@]12CCCN[C@@]1(S)CN(C=O)CC2 | 3.1 |

## C7H9FO (±0.4 kcal/mol)

| isomer | ΔH relative to the lowest isomer listed (kcal/mol) |
| --- | --- |
| C=C(C)/C=C/C(=O)CF | 0.0 |
| C#CCC[C@H](F)[C@H]1CO1 | 43.1 |

## C5H4BrN3O (±0.5 kcal/mol)

| isomer | ΔH relative to the lowest isomer listed (kcal/mol) |
| --- | --- |
| NC(=O)c1ccnc(Br)n1 | 0.0 |
| NC(=O)c1cnc(Br)cn1 | 4.3 |
| NC(=O)c1cnc(Br)nc1 | 5.5 |
| NC(=O)c1ccc(Br)nn1 | 21.5 |

## C15H21NOS2 (±0.3 kcal/mol)

| isomer | ΔH relative to the lowest isomer listed (kcal/mol) |
| --- | --- |
| C#C[C@]1(CC(=O)N2[C@H]3CCS[C@H]32)CCCCSCC1 | 0.0 |
| C#C[C@]1(CC(=O)N2[C@H]3SCC[C@H]32)CCCCSCC1 | 1.2 |

## C5H11NO (±0.17 kcal/mol)

| isomer | ΔH relative to the lowest isomer listed (kcal/mol) |
| --- | --- |
| CC/C=C(\O)CN | 0.0 |
| CC/C=C(/O)CN | 2.0 |

## C8H13N5O2S (±0.7 kcal/mol)

| isomer | ΔH relative to the lowest isomer listed (kcal/mol) |
| --- | --- |
| COC(=O)N(Cc1nnns1)[C@H]1CCCN1 | 0.0 |
| CSc1nc(CN)c(NN)c(NO)c1C=O | 35.1 |